## Computed reaction thermochemistry (isolated molecules, 298.15 K, machine-learned potential, ±0.03 eV)

reaction: type; reaction enthalpy (eV)
OCCn1cc(O)nn1 + methane (C) ⇌ CCn1cc(O)nn1 + methanol (CO): exchange of groups with methane; 0.256
OCCn1cc(O)nn1 + nitric acid (O[N+](=O)[O-]) ⇌ O=[N+]([O-])c1c(O)nnn1CCO + water (O): nitration of the aromatic ring with nitric acid; -1.079
C=CCCBr + hydrogen bromide (Br) ⇌ CC(Br)CCBr: addition of hydrogen bromide to the C=C bond; -0.887
C=CCCBr + hydrogen chloride (Cl) ⇌ ClCCCCBr: addition of hydrogen chloride to the C=C bond; -0.678
O=[N+]([O-])C=C[N+](=O)[O-] + hydrogen bromide (Br) ⇌ O=[N+]([O-])CC(Br)[N+](=O)[O-]: addition of hydrogen bromide to the C=C bond; -0.768
O=[N+]([O-])C=C[N+](=O)[O-] + bromine (BrBr) ⇌ O=[N+]([O-])C(Br)C(Br)[N+](=O)[O-]: addition of bromine to the C=C bond; -0.915
c1scc2c1NCN2 + chlorine (ClCl) ⇌ Clc1scc2c1NCN2 + hydrogen chloride (Cl): chlorination of the aromatic ring; -1.123
c1scc2c1NCN2 + nitric acid (O[N+](=O)[O-]) ⇌ O=[N+]([O-])c1scc2c1NCN2 + water (O): nitration of the aromatic ring with nitric acid; -1.385